Interaction energies, computed (isolated molecules, molecules kept rigid in the shapes that they have in contact, zero with the same shapes far apart, machine-learned potential, ±0.4 kJ/mol)

**N#CCO[SiH3] and benzonitrile (N#Cc1ccccc1), C···N**

distance (Å): interaction energy (kJ/mol)
2.69: -15.0
2.89: -26.1
3.09: -28.5
3.29: -27.1
3.49: -24.2
3.79: -19.5
4.09: -15.3
4.59: -10.4
5.09: -7.3
6.09: -3.9
7.09: -2.4
9.09: -1.1

**hydrogen chloride (Cl) and chlorobenzene (Clc1ccccc1), Cl···C**

3.41: -7.1
3.61: -12.6
3.81: -13.9
4.01: -13.2
4.21: -11.6
4.51: -9.1
4.81: -7.0
5.31: -4.5
5.81: -2.9
6.81: -1.4
7.81: -0.7
9.81: -0.3

**methanol (CO) and methanol (CO), O···H**

1.50: -5.4
1.70: -21.4
1.90: -24.7
2.10: -23.0
2.30: -19.7
2.60: -14.8
2.90: -10.8
3.40: -6.6
3.90: -4.2
4.90: -2.0
5.90: -1.1
7.90: -0.4